Computed conformers (gas phase, atoms numbered as in the SMILES, hydrogens last, from a machine-learned potential, ±0.004 eV)

CSBCC=O

conformer: shape | relative energy (eV)
- 1: C1-S2-B3-C4 1°; S2-B3-C4-C5 87°; B3-C4-C5-O6 -98° | 0.000
- 2: C1-S2-B3-C4 178°; S2-B3-C4-C5 136°; B3-C4-C5-O6 -115° | 0.010
- 3: C1-S2-B3-C4 176°; S2-B3-C4-C5 -99°; B3-C4-C5-O6 -97° | 0.032
- 4: C1-S2-B3-C4 177°; S2-B3-C4-C5 -99°; B3-C4-C5-O6 -98° | 0.039
- 5: C1-S2-B3-C4 0°; S2-B3-C4-C5 -120°; B3-C4-C5-O6 -92° | 0.071

13
CSBCC=O conformer 1, 0.000 eV
C -0.4869 -1.6592 -1.0338
S -1.8354 -0.6010 -0.4420
B -1.0874 0.5347 0.6712
C 0.4611 0.5560 1.0096
C 1.1553 1.4166 -0.0069
O 1.7340 0.9841 -0.9762
H -0.1331 -2.2994 -0.2304
H 0.3286 -1.0543 -1.4180
H -0.8963 -2.2766 -1.8276
H -1.8398 1.3355 1.1263
H 0.9039 -0.4378 0.9726
H 0.6064 0.9956 1.9971
H 1.0897 2.5058 0.1582

13
CSBCC=O conformer 2, 0.010 eV
C -1.1392 -1.4744 1.9988
S -1.3022 0.0439 1.0205
B -0.0390 -0.1039 -0.1954
C 0.1091 1.0158 -1.2927
C 1.5479 1.3818 -1.4973
O 2.0190 2.4647 -1.2500
H -1.5305 -2.3191 1.4412
H -0.0983 -1.6426 2.2532
H -1.7195 -1.3419 2.9070
H 0.6821 -1.0526 -0.1770
H -0.4808 1.9101 -1.1017
H -0.2387 0.5497 -2.2240
H 2.1900 0.5685 -1.8824

13
CSBCC=O conformer 3, 0.032 eV
C -0.5365 1.7150 1.9674
S -1.1901 0.5976 0.7002
B 0.1737 0.2855 -0.3686
C -0.0156 -0.7424 -1.5549
C 0.5643 -2.0626 -1.1240
O 1.6739 -2.4454 -1.4037
H -1.3022 2.4490 2.1998
H -0.2981 1.1479 2.8619
H 0.3527 2.2128 1.5951
H 1.2186 0.8131 -0.1598
H 0.5268 -0.4033 -2.4364
H -1.0715 -0.8877 -1.7892
H -0.0959 -2.6794 -0.4878

13
CSBCC=O conformer 4, 0.039 eV
C 0.7980 2.1752 1.3086
S 1.1201 0.4337 0.9193
B -0.3993 -0.1363 0.2347
C -0.4805 -1.6220 -0.2993
C -0.3178 -1.5937 -1.7952
O -1.2308 -1.6252 -2.5834
H 0.5750 2.7244 0.4000
H -0.0292 2.2524 2.0063
H 1.6965 2.5792 1.7656
H -1.3187 0.6124 0.1413
H 0.3162 -2.2370 0.1232
H -1.4547 -2.0517 -0.0701
H 0.7252 -1.5115 -2.1509

C#CCCO[SiH2]CF

- 1: C2-C3-C4-O5 179°; C3-C4-O5-Si6 170°; C4-O5-Si6-C7 70°; O5-Si6-C7-F8 -63° | 0.000
- 2: C2-C3-C4-O5 -66°; C3-C4-O5-Si6 105°; C4-O5-Si6-C7 -120°; O5-Si6-C7-F8 -174° | 0.007
- 3: C2-C3-C4-O5 -66°; C3-C4-O5-Si6 93°; C4-O5-Si6-C7 20°; O5-Si6-C7-F8 57° | 0.010
- 4: C2-C3-C4-O5 -65°; C3-C4-O5-Si6 150°; C4-O5-Si6-C7 78°; O5-Si6-C7-F8 -59° | 0.018
- 5: C2-C3-C4-O5 65°; C3-C4-O5-Si6 -174°; C4-O5-Si6-C7 64°; O5-Si6-C7-F8 -67° | 0.028

17
C#CCCO[SiH2]CF conformer 1, 0.000 eV
C 0.9153 2.6158 2.9319
C 0.8516 1.5037 2.4727
C 0.7491 0.1744 1.8771
C 0.0019 0.2210 0.5542
O -0.0456 -1.1004 0.0329
Si -0.9582 -1.5129 -1.2566
C -0.2822 -0.7633 -2.8445
F -0.3340 0.6372 -2.7506
H 0.9790 3.5901 3.3483
H 1.7440 -0.2370 1.7066
H 0.2296 -0.5012 2.5567
H -1.0094 0.6046 0.7098
H 0.5126 0.8849 -0.1444
H -0.9022 -2.9787 -1.3726
H -2.3445 -1.0349 -1.0803
H -0.8645 -1.0608 -3.7189
H 0.7575 -1.0426 -3.0223

17
C#CCCO[SiH2]CF conformer 2, 0.007 eV
C -1.4724 -1.7043 -1.0377
C -1.4380 -0.5054 -1.1579
C -1.3402 0.9446 -1.3087
C 0.0777 1.4457 -1.0695
O 0.4569 1.2464 0.2758
Si 1.4797 0.0933 0.8296
C 0.5610 -1.0016 2.0516
F 1.4870 -1.8864 2.6259
H -1.5151 -2.7606 -0.9394
H -1.6514 1.2280 -2.3156
H -2.0110 1.4364 -0.6041
H 0.7675 0.9348 -1.7459
H 0.1206 2.5148 -1.2753
H 2.6000 0.7299 1.5442
H 1.9919 -0.7028 -0.3036
H -0.2210 -1.5907 1.5735
H 0.1067 -0.4223 2.8569

17
C#CCCO[SiH2]CF conformer 3, 0.010 eV
C 2.4647 0.0142 -0.6183
C 1.8417 0.5168 0.2830
C 1.0551 1.1041 1.3644
C -0.3786 0.5898 1.3841
O -1.0937 1.0140 0.2429
Si -1.2898 0.2220 -1.1723
C -0.9622 -1.6216 -0.9757
F -1.7992 -2.1609 0.0138
H 3.0271 -0.4140 -1.4105
H 1.5245 0.8720 2.3217
H 1.0408 2.1889 1.2582
H -0.3874 -0.4988 1.4656
H -0.8893 0.9983 2.2553
H -0.3790 0.7171 -2.2226
H -2.6830 0.4402 -1.5938
H 0.0694 -1.8280 -0.6875
H -1.1611 -2.1541 -1.9083

17
C#CCCO[SiH2]CF conformer 4, 0.018 eV
C 0.8128 -1.4260 3.1346
C 0.5190 -0.3697 2.6352
C 0.1435 0.8967 2.0119
C -0.4346 0.7050 0.6200
O 0.5770 0.1933 -0.2311
Si 0.2734 -0.7789 -1.5045
C -0.3523 0.2228 -2.9689
F -1.5282 0.8897 -2.5829
H 1.0802 -2.3533 3.5757
H 1.0181 1.5438 1.9407
H -0.5941 1.4060 2.6342
H -0.7842 1.6623 0.2313
H -1.2844 0.0182 0.6609
H 1.5412 -1.4213 -1.8864
H -0.7623 -1.7704 -1.1514
H 0.3657 0.9810 -3.2857
H -0.5909 -0.3992 -3.8337

C=C[C@H](N)O/C=C/C

- 1: C1-C2-C3-N4 -19°; C2-C3-N4-H13 -59°; C2-C3-O5-C6 -164°; C3-O5-C6-C7 4° | 0.000
- 2: C1-C2-C3-N4 -23°; C2-C3-N4-H13 -60°; C2-C3-O5-C6 -79°; C3-O5-C6-C7 3° | 0.018
- 3: C1-C2-C3-N4 116°; C2-C3-N4-H13 -59°; C2-C3-O5-C6 -78°; C3-O5-C6-C7 168° | 0.026
- 4: C1-C2-C3-N4 127°; C2-C3-N4-H13 179°; C2-C3-O5-C6 -165°; C3-O5-C6-C7 -151° | 0.029
- 5: C1-C2-C3-N4 -116°; C2-C3-N4-H13 -54°; C2-C3-O5-C6 -165°; C3-O5-C6-C7 3° | 0.051

19
C=C[C@H](N)O/C=C/C conformer 1, 0.000 eV
C 0.9714 2.6453 -2.0950
C 0.6180 1.3700 -1.9601
C 0.1665 0.7497 -0.6724
N 0.5558 1.5293 0.4605
O 0.7134 -0.5823 -0.6905
C 0.1896 -1.4704 0.1926
C -0.8215 -1.3087 1.0511
C -1.2853 -2.4238 1.9377
H 0.9508 3.3228 -1.2540
H 1.2762 3.0336 -3.0556
H 0.6261 0.6979 -2.8079
H -0.9226 0.6533 -0.6700
H 1.5625 1.6282 0.4793
H 0.2667 1.0889 1.3217
H 0.7144 -2.4148 0.1289
H -1.3546 -0.3694 1.1206
H -2.3263 -2.6799 1.7382
H -0.6844 -3.3189 1.7839
H -1.2170 -2.1505 2.9911

19
C=C[C@H](N)O/C=C/C conformer 2, 0.018 eV
C -0.7515 2.7154 0.9376
C -0.4451 1.5637 0.3445
C 0.6978 0.6808 0.7599
N 1.6928 1.4094 1.4711
O 1.2781 0.0875 -0.4216
C 0.6301 -0.9713 -0.9713
C -0.5236 -1.5345 -0.6005
C -1.0781 -2.7280 -1.3160
H -0.1864 3.0749 1.7851
H -1.5798 3.3129 0.5854
H -1.0243 1.2063 -0.4971
H 0.3538 -0.1394 1.3958
H 2.0665 2.1464 0.8878
H 2.4528 0.7991 1.7360
H 1.1896 -1.3544 -1.8150
H -1.0967 -1.1419 0.2283
H -2.0736 -2.5252 -1.7120
H -0.4374 -3.0154 -2.1488
H -1.1652 -3.5864 -0.6492

19
C=C[C@H](N)O/C=C/C conformer 3, 0.026 eV
C 0.9342 -1.9203 -0.8891
C 1.0370 -1.8552 0.4358
C 0.1286 -1.0412 1.3126
N -0.6023 -1.9109 2.1769
O -0.7703 -0.2327 0.5424
C -0.2133 0.8959 0.0158
C -0.8329 1.6316 -0.9036
C -0.2546 2.8974 -1.4508
H 1.6044 -2.5398 -1.4665
H 0.1828 -1.3539 -1.4195
H 1.7915 -2.4236 0.9652
H 0.7260 -0.3674 1.9364
H -1.1478 -2.5631 1.6295
H -1.2346 -1.3800 2.7600
H 0.7634 1.1662 0.4067
H -1.8005 1.3026 -1.2623
H 0.7198 3.1038 -1.0096
H -0.1287 2.8398 -2.5324
H -0.9026 3.7508 -1.2476

19
C=C[C@H](N)O/C=C/C conformer 4, 0.029 eV
C 3.1606 -0.2110 0.1390
C 2.5009 0.8530 -0.3095
C 1.0104 0.9438 -0.4294
N 0.5453 2.1251 0.2431
O 0.4485 -0.2734 0.0656
C -0.8596 -0.4531 -0.2732
C -1.7023 -1.1562 0.4793
C -3.1095 -1.4466 0.0663
H 2.6368 -1.1042 0.4435
H 4.2385 -0.2001 0.2077
H 3.0268 1.7496 -0.6104
H 0.7284 1.0368 -1.4840
H -0.4589 2.2139 0.1635
H 0.7772 2.0742 1.2267
H -1.1607 -0.0220 -1.2257
H -1.3410 -1.5545 1.4193
H -3.2720 -2.5173 -0.0620
H -3.8205 -1.1011 0.8170
H -3.3488 -0.9570 -0.8768

CSN(CC(C)=O)C(=O)O

- 1: C1-S2-N3-C4 94°; S2-N3-C4-C5 -102°; N3-C4-C5-C6 -162°; S2-N3-C8-O9 177°; N3-C8-O10-H19 -180° | 0.000
- 2: C1-S2-N3-C4 85°; S2-N3-C4-C5 -102°; N3-C4-C5-C6 -152°; S2-N3-C8-O9 173°; N3-C8-O10-H19 -2° | 0.024
- 3: C1-S2-N3-C4 111°; S2-N3-C4-C5 80°; N3-C4-C5-C6 171°; S2-N3-C8-O9 -164°; N3-C8-O10-H19 180° | 0.047
- 4: C1-S2-N3-C4 -86°; S2-N3-C4-C5 -76°; N3-C4-C5-C6 -28°; S2-N3-C8-O9 177°; N3-C8-O10-H19 4° | 0.105

19
CSN(CC(C)=O)C(=O)O conformer 1, 0.000 eV
C -2.1561 -0.1077 -1.6664
S -2.2604 0.7093 -0.0678
N -0.8778 0.1464 0.7272
C 0.3587 0.8996 0.6896
C 1.3700 0.3375 -0.3023
C 2.7885 0.7886 -0.0993
O 1.0377 -0.4156 -1.1860
C -0.7702 -1.1029 1.2786
O 0.2431 -1.5098 1.8015
O -1.8990 -1.8252 1.1828
H -2.2604 -1.1826 -1.5460
H -1.2239 0.1297 -2.1677
H -3.0006 0.2785 -2.2369
H 0.1243 1.9225 0.3956
H 0.8104 0.9231 1.6812
H 3.3854 0.5447 -0.9720
H 3.1889 0.2703 0.7731
H 2.8332 1.8581 0.1063
H -1.6919 -2.6645 1.6086

19
CSN(CC(C)=O)C(=O)O conformer 2, 0.024 eV
C -1.7538 0.9044 -1.8094
S -0.5742 2.0169 -1.0211
N 0.0364 1.1115 0.2574
C 1.1441 0.1918 0.0869
C 0.6928 -1.2643 0.0182
C 1.6952 -2.2764 0.4877
O -0.4027 -1.5581 -0.3983
C -0.5999 1.0289 1.4936
O -0.2125 0.2743 2.3472
O -1.6396 1.8477 1.6716
H -2.5253 0.6012 -1.1073
H -2.1954 1.4883 -2.6171
H -1.2508 0.0300 -2.2070
H 1.8487 0.3150 0.9080
H 1.6528 0.4371 -0.8457
H 2.6816 -2.0664 0.0732
H 1.3751 -3.2768 0.2165
H 1.7720 -2.1935 1.5728
H -1.7447 2.3886 0.8727

19
CSN(CC(C)=O)C(=O)O conformer 3, 0.047 eV
C 2.6052 0.2287 1.7122
S 1.5763 1.0990 0.5240
N 0.6210 -0.1846 -0.0419
C -0.7808 -0.1989 0.3139
C -1.6101 0.7379 -0.5555
C -3.1001 0.6333 -0.3875
O -1.0825 1.5047 -1.3243
C 0.9546 -0.9228 -1.1499
O 0.1773 -1.6405 -1.7364
O 2.2529 -0.8083 -1.4782
H 3.2399 0.9877 2.1687
H 3.2282 -0.5028 1.2046
H 2.0019 -0.2457 2.4820
H -1.1708 -1.2116 0.2189
H -0.8790 0.1141 1.3535
H -3.5886 1.4585 -0.8953
H -3.4360 -0.3102 -0.8194
H -3.3718 0.6250 0.6681
H 2.3624 -1.3634 -2.2578

19
CSN(CC(C)=O)C(=O)O conformer 4, 0.105 eV
C 1.8666 0.4006 2.1051
S 0.1503 0.0866 1.6569
N 0.2976 -0.3683 0.0421
C 0.3089 0.6679 -0.9793
C -1.0586 1.2652 -1.2837
C -2.2635 0.3925 -1.0702
O -1.1271 2.3928 -1.7146
C 0.3371 -1.7022 -0.3642
O 0.3873 -2.0189 -1.5224
O 0.3108 -2.6055 0.6221
H 1.8539 0.6994 3.1522
H 2.2713 1.2128 1.5070
H 2.4646 -0.4988 1.9877
H 0.6818 0.2160 -1.8981
H 0.9775 1.4756 -0.6884
H -2.4252 0.2442 -0.0015
H -2.1030 -0.5897 -1.5158
H -3.1351 0.8722 -1.5029
H 0.2048 -2.1425 1.4679

CS(=O)(=O)CBF

- 1: C1-S2-C5-B6 -180°; S2-C5-B6-F7 180° | 0.000
- 2: C1-S2-C5-B6 80°; S2-C5-B6-F7 -74° | 0.005
- 3: C1-S2-C5-B6 -180°; S2-C5-B6-F7 0° | 0.061

13
CS(=O)(=O)CBF conformer 1, 0.000 eV
C 1.7140 -1.0087 0.1154
S -0.0172 -0.7590 0.3585
O -0.2579 -0.6810 1.7699
O -0.7183 -1.7209 -0.4408
C -0.3334 0.8360 -0.3252
B -1.8576 1.2218 -0.1827
F -2.2071 2.4000 -0.6576
H 1.9349 -0.9867 -0.9479
H 2.2667 -0.2458 0.6562
H 1.9299 -1.9926 0.5249
H 0.2846 1.5696 0.1965
H -0.0494 0.8288 -1.3794
H -2.6894 0.5384 0.3120

13
CS(=O)(=O)CBF conformer 2, 0.005 eV
C 0.4788 1.2524 1.0323
S -0.2133 0.8586 -0.5432
O -1.6442 0.8085 -0.4028
O 0.3809 1.7242 -1.5152
C 0.3011 -0.8160 -0.8380
B -0.6598 -1.7643 -0.0194
F -0.4962 -1.8254 1.2900
H 0.1116 2.2487 1.2673
H 1.5619 1.2579 0.9518
H 0.1337 0.5347 1.7702
H 0.1966 -0.9390 -1.9151
H 1.3540 -0.9033 -0.5694
H -1.5051 -2.4370 -0.5083

13
CS(=O)(=O)CBF conformer 3, 0.061 eV
C 0.4445 -1.1802 -1.5347
S -0.0549 0.3388 -0.7812
O 0.9716 1.3064 -1.0305
O -1.4094 0.5940 -1.1713
C -0.0481 -0.0264 0.9483
B -0.4646 1.1803 1.8747
F -0.7890 2.3468 1.3804
H 0.4591 -0.9834 -2.6042
H -0.2824 -1.9540 -1.3049
H 1.4389 -1.4465 -1.1883
H -0.7309 -0.8605 1.1271
H 0.9553 -0.3564 1.2274
H -0.4902 1.0412 3.0570

CC(=O)N[C@H](Cl)CCO

- 1: C1-C2-N4-C5 172°; C2-N4-C5-Cl6 -84°; N4-C5-C7-C8 65°; C5-C7-C8-O9 -63°; C7-C8-O9-H19 176°; hydrogen bond N4-H···O9 2.05 Å | 0.000
- 2: C1-C2-N4-C5 177°; C2-N4-C5-Cl6 -87°; N4-C5-C7-C8 65°; C5-C7-C8-O9 -63°; C7-C8-O9-H19 176°; hydrogen bond N4-H···O9 2.05 Å | 0.004
- 3: C1-C2-N4-C5 178°; C2-N4-C5-Cl6 -138°; N4-C5-C7-C8 -81°; C5-C7-C8-O9 65°; C7-C8-O9-H19 -81°; hydrogen bond O9-H···O3 1.94 Å | 0.081
- 4: C1-C2-N4-C5 -12°; C2-N4-C5-Cl6 -75°; N4-C5-C7-C8 65°; C5-C7-C8-O9 -65°; C7-C8-O9-H19 174°; hydrogen bond N4-H···O9 2.05 Å | 0.092
- 5: C1-C2-N4-C5 -15°; C2-N4-C5-Cl6 -76°; N4-C5-C7-C8 -175°; C5-C7-C8-O9 59°; C7-C8-O9-H19 -172° | 0.118

19
CC(=O)N[C@H](Cl)CCO conformer 1, 0.000 eV
C -1.5893 -0.9100 -2.4099
C -0.1806 -0.7739 -1.8946
O 0.7936 -1.1250 -2.5291
N -0.0789 -0.2265 -0.6425
C 1.1629 -0.1825 0.0326
Cl 1.5107 -1.7628 0.8885
C 1.2472 0.9535 1.0375
C 0.2957 0.8622 2.2100
O -1.0465 0.9141 1.7196
H -2.2608 -0.1742 -1.9720
H -1.9533 -1.9059 -2.1591
H -1.5804 -0.8108 -3.4903
H -0.9023 -0.0232 -0.0994
H 1.9503 -0.1227 -0.7106
H 1.0664 1.8834 0.4950
H 2.2628 0.9842 1.4306
H 0.4647 -0.0678 2.7538
H 0.4811 1.7023 2.8825
H -1.6435 0.7854 2.4575

19
CC(=O)N[C@H](Cl)CCO conformer 2, 0.004 eV
C -2.3403 -1.9004 -0.2937
C -1.9848 -0.4917 0.1062
O -2.8112 0.2980 0.5179
N -0.6576 -0.1748 0.0036
C -0.1923 1.1291 0.2944
Cl -0.2967 2.2151 -1.1723
C 1.2337 1.1395 0.8189
C 2.2924 0.6745 -0.1565
O 2.0444 -0.6943 -0.4883
H -3.1504 -1.8583 -1.0171
H -1.5009 -2.4470 -0.7168
H -2.7050 -2.4270 0.5856
H 0.0008 -0.8168 -0.4061
H -0.8827 1.5845 0.9957
H 1.2574 0.5079 1.7090
H 1.4780 2.1572 1.1211
H 3.2739 0.7735 0.3111
H 2.2664 1.2926 -1.0545
H 2.6750 -0.9614 -1.1583

19
CC(=O)N[C@H](Cl)CCO conformer 3, 0.081 eV
C -1.3300 -2.3136 0.9995
C -0.2115 -1.4287 0.5227
O 0.5976 -1.7978 -0.3202
N -0.1809 -0.1810 1.0473
C 0.8433 0.7717 0.7164
Cl 1.3111 1.6002 2.2426
C 0.4381 1.8077 -0.3219
C 0.5205 1.2875 -1.7530
O -0.3771 0.2397 -2.0461
H -1.7830 -1.9636 1.9240
H -2.0908 -2.3493 0.2213
H -0.9399 -3.3177 1.1362
H -0.8961 0.1039 1.6927
H 1.7137 0.2097 0.3874
H -0.5700 2.1620 -0.1024
H 1.1176 2.6565 -0.2374
H 0.2750 2.1075 -2.4266
H 1.5506 0.9849 -1.9665
H 0.0117 -0.5796 -1.7157

19
CC(=O)N[C@H](Cl)CCO conformer 4, 0.092 eV
C 1.3518 2.3441 -1.0100
C 0.0830 1.6169 -1.3717
O -0.6115 1.9382 -2.3133
N -0.2878 0.5676 -0.5609
C 0.5246 -0.0327 0.4199
Cl 1.8262 -1.1195 -0.3170
C -0.2721 -0.8530 1.4221
C -0.9828 -2.0661 0.8625
O -1.9762 -1.6243 -0.0604
H 2.2049 1.6673 -1.0372
H 1.2845 2.7672 -0.0079
H 1.4939 3.1432 -1.7283
H -1.0837 0.0309 -0.8775
H 1.1140 0.7175 0.9347
H -1.0052 -0.1844 1.8773
H 0.4105 -1.1894 2.2015
H -0.2649 -2.7233 0.3698
H -1.4482 -2.6110 1.6865
H -2.3609 -2.3892 -0.4899